Isomers (computed, gas phase, 298.15 K)

C11H11F3S (±1 kJ/mol):

{"isomer": "CSC/C=C\\c1ccc(C(F)(F)F)cc1", "relative_enthalpy_kj_per_mol": 9}
{"isomer": "CSC/C=C/c1ccc(C(F)(F)F)cc1", "relative_enthalpy_kj_per_mol": 0}

C8H12F3NO2 (±1 kJ/mol):

{"isomer": "C=C[C@H](OC/C=C\\CN)OC(F)(F)F", "relative_enthalpy_kj_per_mol": 6}
{"isomer": "C=C[C@H](OC/C=C/CN)OC(F)(F)F", "relative_enthalpy_kj_per_mol": 0}

C14H14O2 (±3 kJ/mol):

{"isomer": "C=Cc1oc(OC)cc1Cc1ccccc1", "relative_enthalpy_kj_per_mol": 101}
{"isomer": "CC(=O)O/C=C/C=C/C=C/c1ccccc1", "relative_enthalpy_kj_per_mol": 51}
{"isomer": "Cc1ccc(CC(=O)Cc2ccco2)cc1", "relative_enthalpy_kj_per_mol": 14}
{"isomer": "OC[C@H](Oc1ccccc1)c1ccccc1", "relative_enthalpy_kj_per_mol": 0}